## Calculated reaction enthalpies from bond strengths (gas phase, 298.15 K, bond dissociation enthalpies in kJ/mol, ±2 kJ/mol)

CC(=O)OC(CC=O)c1ccco1 + S → CC(=O)S + O=CCC(O)c1ccco1; broken C-O in CC(=O)OC(CC=O)c1ccco1 425.8, S-H in S 380.5; formed C-S in CC(=O)S 310.1, O-H in O=CCC(O)c1ccco1 457.4; ΔH 806.3 - 767.5 = 38.8 kJ/mol